Calculated enthalpies of homolysis (isolated molecules, 298.15 K, machine-learned potential, ±0.5 kcal/mol):

Cc1cnccc1C#N:

bond,radicals formed,enthalpy of homolysis (kcal/mol)
C-C,[CH3] + N#Cc1[c]cncc1,107.2
C-C,Cc1[c]ccnc1 + [C]#N,132.0
C-H,[CH2]c1cnccc1C#N + [H],89.7
C-H,Cc1[c]nccc1C#N + [H],107.8
C-H,Cc1cn[c]cc1C#N + [H],108.3
C-H,Cc1cnc[c]c1C#N + [H],114.7

Cc1cnccc1C(C)(C)C:

bond,radicals formed,enthalpy of homolysis (kcal/mol)
C-C,[CH3] + CC(C)(C)c1[c]cncc1,98.0
C-C,Cc1[c]ccnc1 + C[C](C)C,93.6
C-C,C[C](C)c1ccncc1C + [CH3],75.6
C-H,[CH2]c1cnccc1C(C)(C)C + [H],89.2
C-H,Cc1[c]nccc1C(C)(C)C + [H],106.8
C-H,Cc1cn[c]cc1C(C)(C)C + [H],107.6
C-H,Cc1cnc[c]c1C(C)(C)C + [H],110.6
C-H,[CH2]C(C)(C)c1ccncc1C + [H],100.2

Cc1cnccc1C(C)C:

bond,radicals formed,enthalpy of homolysis (kcal/mol)
C-C,[CH3] + CC(C)c1[c]cncc1,102.9
C-C,Cc1[c]ccnc1 + C[CH]C,99.6
C-C,C[CH]c1ccncc1C + [CH3],76.1
C-H,[CH2]c1cnccc1C(C)C + [H],89.8
C-H,Cc1[c]nccc1C(C)C + [H],106.8
C-H,Cc1cn[c]cc1C(C)C + [H],107.5
C-H,Cc1cnc[c]c1C(C)C + [H],111.7
C-H,C[C](C)c1ccncc1C + [H],90.2
C-H,[CH2]C(C)c1ccncc1C + [H],101.3

Cc1cnccc1C=O:

bond,radicals formed,enthalpy of homolysis (kcal/mol)
C-C,[CH3] + O=Cc1[c]cncc1,105.9
C-C,Cc1[c]ccnc1 + [CH]=O,96.0
C-H,[CH2]c1cnccc1C=O + [H],89.2
C-H,Cc1[c]nccc1C=O + [H],107.7
C-H,Cc1cn[c]cc1C=O + [H],108.0
C-H,Cc1cnc[c]c1C=O + [H],113.5
C-H,Cc1cnccc1[C]=O + [H],90.6

Cc1cnccc1CN:

bond,radicals formed,enthalpy of homolysis (kcal/mol)
C-C,[CH3] + NCc1[c]cncc1,103.0
C-C,Cc1[c]ccnc1 + [CH2]N,94.2
C-N,[CH2]c1ccncc1C + [NH2],73.0
C-H,[CH2]c1cnccc1CN + [H],89.5
C-H,Cc1[c]nccc1CN + [H],106.6
C-H,Cc1cn[c]cc1CN + [H],107.4
C-H,Cc1cnc[c]c1CN + [H],112.7
C-H,Cc1cnccc1[CH]N + [H],78.4
N-H,Cc1cnccc1C[NH] + [H],100.1

Cc1cnccc1Cc1ccccc1:

bond,radicals formed,enthalpy of homolysis (kcal/mol)
C-C,[CH3] + [c]1cnccc1Cc1ccccc1,104.4
C-C,Cc1[c]ccnc1 + [CH2]c1ccccc1,90.9
C-C,[CH2]c1ccncc1C + [c]1ccccc1,91.7
C-H,[CH2]c1cnccc1Cc1ccccc1 + [H],90.2
C-H,Cc1[c]nccc1Cc1ccccc1 + [H],107.2
C-H,Cc1cn[c]cc1Cc1ccccc1 + [H],107.4
C-H,Cc1cnc[c]c1Cc1ccccc1 + [H],112.8
C-H,Cc1cnccc1[CH]c1ccccc1 + [H],84.1
C-H,Cc1cnccc1Cc1[c]cccc1 + [H],112.6
C-H,Cc1cnccc1Cc1c[c]ccc1 + [H],112.6
C-H,Cc1cnccc1Cc1cc[c]cc1 + [H],113.0

Cc1cnccc1O:

bond,radicals formed,enthalpy of homolysis (kcal/mol)
C-C,[CH3] + Oc1[c]cncc1,105.1
C-O,Cc1[c]ccnc1 + [OH],112.7
C-H,[CH2]c1cnccc1O + [H],90.3
C-H,Cc1[c]nccc1O + [H],107.2
C-H,Cc1cn[c]cc1O + [H],107.4
C-H,Cc1cnc[c]c1O + [H],113.5
O-H,Cc1cnccc1[O] + [H],92.1

Cc1cnccc1S:

bond,radicals formed,enthalpy of homolysis (kcal/mol)
C-C,[CH3] + Sc1[c]cncc1,104.5
C-S,Cc1[c]ccnc1 + [SH],87.8
C-H,[CH2]c1cnccc1S + [H],89.7
C-H,Cc1[c]nccc1S + [H],106.9
C-H,Cc1cn[c]cc1S + [H],106.8
C-H,Cc1cnc[c]c1S + [H],112.3
S-H,Cc1cnccc1[S] + [H],83.4